Vibrations, calculated (isolated molecules, harmonic):

**C=Cc1ccc2cc(Cl)oc2c1, C10H7ClO**

Vibrational wavenumbers, cm⁻¹: 30, 96, 159, 176, 257, 278, 332, 351, 432, 446, 480, 555, 582, 625, 641, 710, 756, 759, 803, 836, 837, 886, 921, 938, 967, 968, 1016, 1042, 1114, 1132, 1174, 1211, 1270, 1302, 1320, 1343, 1378, 1446, 1472, 1524, 1585, 1627, 1668, 1681, 3153, 3162, 3192, 3203, 3208, 3249, 3276
Zero-point energy: 368 kJ/mol
Entropy at 298.15 K (vibrations below 60 cm^-1 counted as 60): 408.9 J/(mol K)
Rotational constants (GHz): 3.138, 0.390, 0.347

**C=C(/C=C/C1CC1)c1ccc(N)cc1, C13H15N**

Vibrational wavenumbers, cm⁻¹: 38, 50, 60, 103, 128, 174, 196, 231, 275, 282, 327, 374, 400, 407, 420, 490, 526, 585, 618, 638, 662, 706, 713, 757, 782, 828, 832, 840, 852, 855, 884, 899, 925, 959, 965, 977, 991, 1001, 1033, 1051, 1075, 1092, 1132, 1139, 1144, 1196, 1199, 1205, 1220, 1284, 1304, 1310, 1329, 1353, 1363, 1402, 1445, 1463, 1473, 1512, 1558, 1623, 1646, 1657, 1674, 1697, 3139, 3144, 3145, 3146, 3149, 3169, 3170, 3170, 3190, 3192, 3231, 3238, 3245, 3564, 3666
Zero-point energy: 645 kJ/mol
Entropy at 298.15 K (vibrations below 60 cm^-1 counted as 60): 480.8 J/(mol K)
Rotational constants (GHz): 1.059, 0.370, 0.300

**C#C[C@H]1CCC(=O)[C@H](C2CC2)C1, C11H14O**

Vibrational wavenumbers, cm⁻¹: 63, 67, 84, 134, 160, 178, 238, 297, 304, 382, 396, 429, 442, 551, 575, 636, 652, 652, 712, 753, 794, 819, 829, 840, 902, 921, 941, 964, 989, 1009, 1052, 1057, 1075, 1096, 1117, 1131, 1140, 1157, 1194, 1200, 1224, 1229, 1256, 1291, 1319, 1328, 1346, 1366, 1376, 1387, 1447, 1475, 1478, 1490, 1503, 1521, 1772, 2167, 3007, 3033, 3039, 3044, 3055, 3095, 3102, 3124, 3138, 3147, 3170, 3226, 3241, 3460
Zero-point energy: 585 kJ/mol
Entropy at 298.15 K (vibrations below 60 cm^-1 counted as 60): 441.3 J/(mol K)
Rotational constants (GHz): 1.350, 0.747, 0.576

**c1ncc2c3c(cnc2n1)CCCC3, C11H11N3**

Vibrational wavenumbers, cm⁻¹: 79, 98, 141, 217, 230, 287, 313, 396, 427, 439, 460, 491, 530, 561, 567, 619, 670, 715, 752, 824, 850, 869, 892, 904, 915, 947, 977, 992, 1000, 1009, 1092, 1108, 1114, 1139, 1162, 1184, 1218, 1257, 1273, 1281, 1311, 1331, 1359, 1376, 1384, 1396, 1398, 1413, 1441, 1473, 1484, 1486, 1498, 1505, 1508, 1604, 1631, 1648, 3021, 3022, 3030, 3037, 3074, 3078, 3093, 3095, 3136, 3168, 3192
Zero-point energy: 539 kJ/mol
Entropy at 298.15 K (vibrations below 60 cm^-1 counted as 60): 413.7 J/(mol K)
Rotational constants (GHz): 1.570, 0.537, 0.407

**CS[C@H]1CO[C@@H](C=O)C1, C6H10O2S**

Vibrational wavenumbers, cm⁻¹: 88, 116, 134, 174, 184, 226, 264, 330, 369, 406, 552, 644, 732, 748, 783, 856, 891, 949, 964, 978, 986, 994, 1034, 1087, 1093, 1133, 1183, 1218, 1241, 1290, 1306, 1327, 1343, 1360, 1380, 1396, 1474, 1489, 1506, 1528, 1766, 2976, 3027, 3040, 3049, 3066, 3092, 3101, 3132, 3143, 3145
Zero-point energy: 408 kJ/mol
Entropy at 298.15 K (vibrations below 60 cm^-1 counted as 60): 395.0 J/(mol K)
Rotational constants (GHz): 1.722, 1.512, 1.020